Proton affinities of Cc1ccc(NC(=O)NO)cc1 (calculated, isolated molecules, 298.15 K, ±0.02 eV)

ion formed: atom, proton affinity (eV)
Cc1ccc(NC(=[OH+])NO)cc1: O, 9.320